# Interaction energies of [NH4+] and C=O, H···O, calculated (gas phase, molecules kept rigid in the shapes that they have in contact, zero with the same shapes far apart, ±0.004 eV)

{"distance_angstrom": 1.27, "interaction_energy_ev": -0.439}
{"distance_angstrom": 1.47, "interaction_energy_ev": -0.829}
{"distance_angstrom": 1.67, "interaction_energy_ev": -0.911}
{"distance_angstrom": 1.87, "interaction_energy_ev": -0.867}
{"distance_angstrom": 2.07, "interaction_energy_ev": -0.780}
{"distance_angstrom": 2.37, "interaction_energy_ev": -0.641}
{"distance_angstrom": 2.67, "interaction_energy_ev": -0.524}
{"distance_angstrom": 3.17, "interaction_energy_ev": -0.386}
{"distance_angstrom": 3.67, "interaction_energy_ev": -0.297}
{"distance_angstrom": 4.67, "interaction_energy_ev": -0.193}
{"distance_angstrom": 5.67, "interaction_energy_ev": -0.135}
{"distance_angstrom": 7.67, "interaction_energy_ev": -0.077}